**Calculated bond strengths of COC(=O)C1CCC(CO)C1 (isolated molecules, 298.15 K, machine-learned potential, ±0.02 eV)**

| bond | radicals formed | bond dissociation enthalpy (eV) |
| --- | --- | --- |
| O-H | COC(=O)C1CCC(C[O])C1 + [H] | 4.600 |
| C-O | C[O] + O=[C]C1CCC(CO)C1 | 4.388 |
| C-H | [CH2]OC(=O)C1CCC(CO)C1 + [H] | 4.372 |
| C-H | COC(=O)C1[CH]CC(CO)C1 + [H] | 4.273 |
| C-H | COC(=O)C1C[CH]C(CO)C1 + [H] | 4.265 |
| C-H | COC(=O)C1[CH]C(CO)CC1 + [H] | 4.253 |
| C-H | COC(=O)C1CCC([CH]O)C1 + [H] | 4.178 |
| C-O | [CH2]C1CCC(C(=O)OC)C1 + [OH] | 4.160 |
| C-H | COC(=O)C1CC[C](CO)C1 + [H] | 4.135 |
| C-C | CO[C]=O + OCC1C[CH]CC1 | 4.007 |
| C-H | COC(=O)[C]1CCC(CO)C1 + [H] | 3.935 |
| C-O | [CH3] + [O]C(=O)C1CCC(CO)C1 | 3.853 |
| C-C | COC(=O)C1C[CH]CC1 + [CH2]O | 3.700 |